Electron affinities of radicals, calculated (isolated molecules, 298.15 K, ±2 kJ/mol):

{"radical": "CC(C)C1CCC[C](C(N)=O)C1", "anion": "CC(C)C1CCC[C-](C(N)=O)C1", "electron_affinity_kj_per_mol": 131}
{"radical": "CC(C)C1CCCC(C([NH])=O)C1", "anion": "CC(C)C1CCCC(C([NH-])=O)C1", "electron_affinity_kj_per_mol": 280}
{"radical": "[CH2]S(=O)(=O)c1cccc(S(=O)(=O)NCCl)c1", "anion": "[CH2-]S(=O)(=O)c1cccc(S(=O)(=O)NCCl)c1", "electron_affinity_kj_per_mol": 264}